Vibrations of NN[C@@H]1C[C@@H](OC(F)(F)F)[C@H]2Oc3cn[nH]c3[C@@H]21, C9H11F3N4O2 (calculated, gas phase, harmonic):

Frequencies (harmonic, cm-1): 33, 46, 56, 83, 102, 154, 169, 185, 217, 251, 263, 277, 335, 346, 426, 434, 483, 491, 515, 541, 576, 609, 632, 646, 675, 680, 702, 745, 789, 794, 827, 847, 859, 885, 908, 954, 969, 999, 1007, 1031, 1062, 1077, 1093, 1115, 1149, 1180, 1182, 1187, 1227, 1235, 1246, 1260, 1277, 1305, 1315, 1324, 1326, 1335, 1361, 1369, 1398, 1413, 1427, 1434, 1468, 1492, 1501, 1573, 1588, 1671, 3009, 3015, 3030, 3066, 3124, 3140, 3273, 3460, 3481, 3579, 3690
Zero-point energy: 6.013 eV
Entropy at 298.15 K (vibrations below 60 cm^-1 counted as 60): 514.9 J/(mol K)
Rotational constants (GHz): 0.735, 0.268, 0.215